## Bonds broken and formed (computed, isolated molecules, 298.15 K, bond dissociation enthalpies in kJ/mol, ±2 kJ/mol)

COc1nc(CO)cs1 + C -> COc1nc(C)cs1 + CO; broken C-C in COc1nc(CO)cs1 431, C-H in C 438; formed C-C in COc1nc(C)cs1 448, C-H in CO 402; ΔH 869 - 850 = 19 kJ/mol

COc1nc(O)cs1 + ClCl -> COc1nc(O)c(Cl)s1 + Cl; broken C-H in COc1nc(O)cs1 488, Cl-Cl in ClCl 242; formed C-Cl in COc1nc(O)c(Cl)s1 397, H-Cl in Cl 431; ΔH 730 - 828 = -98 kJ/mol